**Electron affinities of radicals (calculated, isolated molecules, 298.15 K, from a machine-learned potential, ±0.02 eV)**

| radical | anion | electron affinity (eV) |
| --- | --- | --- |
| O=C(O)[CH]c1ncsn1 | O=C(O)[CH-]c1ncsn1 | 2.583 |
| [O]C(=O)Cc1ncsn1 | O=C([O-])Cc1ncsn1 | 3.675 |